Geometry (calculated, gas phase, Å, at the energy minimum)

CS[C@H]1CCC[C@@]2(Cl)CN(C=O)CC[C@H]2S1, C11H18ClNOS2:

Rotational constants (GHz): 0.766, 0.239, 0.203

34
CS[C@H]1CCC[C@@]2(Cl)CN(C=O)CC[C@H]2S1 C11H18ClNOS2
C -1.2508 -0.4861 -2.2319
H -0.6780 -1.0371 2.5404
H -1.8450 1.4132 -3.0478
C 1.7662 -3.0907 2.2582
H 2.1660 -1.0798 -0.2366
C -1.0160 1.0079 -2.4630
H 0.8732 -0.7353 -2.0361
C -0.8976 1.8629 -1.2089
C 1.4171 -0.6779 2.3442
H 1.6082 -0.8743 3.3953
H 2.1005 0.1030 1.9996
C -0.3498 -0.1399 0.6190
H -1.8329 1.8334 -0.6434
C -0.0328 -1.2413 -1.6948
N 1.6975 -1.8979 1.6096
H -0.7772 5.4819 -0.3630
H -0.2449 0.6745 2.6047
C 0.0635 -1.3859 -0.1778
H -2.1163 -0.6464 -1.5841
C -0.9271 4.4224 -0.1701
H 1.7001 -2.7885 -0.2660
H -1.4243 0.0041 0.5008
S 0.4303 1.3585 -0.0695
S -0.5942 3.5664 -1.7185
H -0.1093 1.1381 -3.0600
Cl -1.0707 -2.7109 0.3277
H -0.2413 4.0949 0.6064
H -1.5191 -0.9178 -3.1963
H 1.8581 -3.9372 1.5619
H -0.0083 -2.2501 -2.1072
O 1.7571 -3.2292 3.4637
C 1.4848 -1.8224 0.1894
C -0.0307 -0.2722 2.1103
H -1.9562 4.2597 0.1439

C#C[C@H]1[C@H](OCCCB(O)O)N(C=O)CC[C@@H]1SC, C12H20BNO4S:

Rotational constants (GHz): 0.411, 0.217, 0.182

39
C#C[C@H]1[C@H](OCCCB(O)O)N(C=O)CC[C@@H]1SC C12H20BNO4S
C -1.7201 -3.9127 -0.8863
H -0.4479 2.0346 -1.1320
H -1.2746 -4.6545 -0.2262
C 2.5716 -1.6799 0.5748
C 3.7432 -1.9535 0.6490
H -3.3783 1.9739 2.0015
C 0.9081 -2.0574 -1.9517
H 0.6818 -1.4119 1.4364
H 1.1266 -0.3847 -3.3198
H 1.9674 -2.3105 -2.0379
H 0.7423 -3.3212 -0.2115
C -2.3008 1.9193 1.8148
O -1.0743 4.0995 2.2315
H -2.8018 -4.0237 -0.8662
H -2.0136 0.9120 2.1212
N 1.3956 0.2566 -1.3862
S -1.3555 -2.2408 -0.3195
H 0.0862 2.4949 0.4950
O 2.7026 1.3096 -2.9373
H -2.2785 3.1294 0.0223
H -0.3544 -0.3565 -2.3404
B -1.6269 2.9668 2.7707
C -2.0354 2.1091 0.3231
O -1.6441 2.7112 4.1148
C 0.4560 -2.3129 -0.5136
C -0.5976 1.8468 -0.0652
C 1.0253 0.1244 -0.0019
H -2.6670 1.4378 -0.2612
C 2.3426 1.1427 -1.7905
H -1.2565 3.3894 4.6687
C 1.1544 -1.3354 0.4565
H 2.7667 1.7097 -0.9481
O -0.3069 0.4848 0.2309
H 4.7740 -2.1979 0.7229
H 1.7053 0.7583 0.5790
C 0.7098 -0.6018 -2.3404
H -1.3750 -4.0709 -1.9063
H 0.3546 -2.7002 -2.6363
H -0.7048 4.7153 2.8655

C#C[C@@H]1[C@H](OCCCB(O)O)N(C=O)CC[C@@H]1SC, C12H20BNO4S:

Rotational constants (GHz): 0.622, 0.190, 0.181

39
C#C[C@@H]1[C@H](OCCCB(O)O)N(C=O)CC[C@@H]1SC C12H20BNO4S
H 3.2561 -0.3029 0.7667
O -2.7076 -1.9483 -0.0156
H -1.9358 -0.8538 3.0502
H 1.7229 0.6640 2.4435
C 2.0608 1.2973 1.6219
C -0.2544 1.4011 0.6076
B -2.5885 -2.9574 -0.9080
H 1.3671 5.1871 3.3590
H 1.7220 4.9943 1.6353
H 1.2677 2.8820 0.3993
H -2.5322 -0.9276 -2.8585
H -2.1682 -1.1795 -0.2318
C 0.9183 2.2120 1.1922
H -0.3273 0.2248 -3.0657
C -1.6068 -1.5024 -2.9371
H -2.2105 -3.5610 -2.9768
C 1.1338 -1.5839 0.4323
O 1.9432 -2.2155 1.0807
H 0.4662 -1.2255 -2.4196
O -3.2441 -4.1086 -0.5663
O -0.7557 -0.1975 -1.1016
H -3.1483 -4.7983 -1.2210
H 2.5769 4.0062 2.8492
C -1.4492 -0.1900 2.3786
C -0.9162 0.5607 1.6018
C 2.5060 0.4182 0.4560
S 0.2944 3.2631 2.5289
C -1.7534 -2.8732 -2.2598
C -0.4655 -0.6531 -2.4276
H -0.7553 -3.2889 -2.0745
C 1.6297 4.4705 2.5848
H -0.9828 2.0946 0.1824
H 2.9019 1.8909 1.9805
H 2.9140 1.0288 -0.3536
H 0.1546 -1.9829 0.1512
C 0.2907 0.5283 -0.5330
H -1.4205 -1.6438 -4.0035
N 1.3677 -0.3268 -0.0611
H 0.7283 1.1972 -1.2868

O=C(Nc1ccc(C(=O)Oc2ccccc2)nc1)c1ccccc1, C19H14N2O3:

Rotational constants (GHz): 1.147, 0.067, 0.065

38
O=C(Nc1ccc(C(=O)Oc2ccccc2)nc1)c1ccccc1 C19H14N2O3
H 4.9607 -7.0388 2.2453
C -0.7357 0.9726 -0.1136
C 4.3497 -6.1940 1.9623
C -2.2343 2.9392 -0.3721
C 1.3362 -2.2335 1.6737
C 4.1217 -4.0533 0.8799
H -0.1674 -0.4325 2.8993
C -4.4281 5.4592 -2.0823
H -1.1905 1.9829 -1.8288
C 2.2092 -5.0749 1.9554
H -5.3844 5.9294 -1.9043
C -0.1381 -0.2543 1.8353
H 5.9487 -5.1656 0.9628
O 2.0325 -2.9599 0.7778
H 2.5687 -6.9731 2.8725
N 0.6926 -0.9564 -0.3003
H 1.1664 -5.0337 2.2281
H -0.9890 3.8172 -2.7100
C 4.9056 -5.1424 1.2432
H 0.1188 0.1628 -1.9186
C -1.9668 4.2478 -2.5377
C -2.7043 3.9176 -1.4005
N -1.3505 1.9963 -0.8366
H 4.5257 -3.2252 0.3166
C -3.9318 4.5380 -1.1711
C 3.0042 -6.1569 2.3143
O 1.3053 -2.4472 2.8571
C 0.0362 0.0561 -0.8413
C 0.6028 -1.1062 1.0255
C 2.7851 -4.0343 1.2423
H -1.8796 5.4401 -4.3163
O -2.6231 2.9803 0.7789
H -1.4104 1.4886 1.8617
H -4.0792 6.5009 -3.9274
C -0.8242 0.8097 1.2673
C -2.4609 5.1791 -3.4439
C -3.6942 5.7800 -3.2205
H -4.4775 4.2845 -0.2742